Enthalpies of isomers (calculated, gas phase, 298.15 K, from a machine-learned potential, ±1.4 kJ/mol)

**C5H9BO2**

| isomer | ΔH relative to the lowest isomer listed (kJ/mol) |
| --- | --- |
| C=C[C@H]1C[C@@H]1B(O)O | 0 |
| CCC=C=CB(O)O | 5 |
| CC#CCCB(O)O | 14 |
| CC=C=CCB(O)O | 22 |
| C=CCCBC(=O)O | 253 |
| C=CCBC(=O)OC | 288 |

**C14H25N3O2**

| isomer | ΔH relative to the lowest isomer listed (kJ/mol) |
| --- | --- |
| O=C(NC1CCOCC1)N[C@H]1CCN[C@H]2CCC[C@@H]21 | 0 |
| O=C(NC1CCOCC1)N[C@H]1CCN[C@@H]2CCC[C@@H]21 | 2 |
| O=C(NC1CCOCC1)N[C@H]1CCN[C@@H]2CCC[C@H]21 | 7 |
| O=C(NC1CCOCC1)N[C@H]1CCN[C@H]2CCC[C@H]21 | 19 |